**Calculated geometry (gas phase, Å, at the energy minimum)**

O/N=C\[C@H]1CCO[C@H]2NCSC[C@H]12, C8H14N2O2S:

Rotational constants (GHz): 0.895, 0.605, 0.393

27
C8H14N2O2S
H 1.12 -1.80 -0.25
H 1.86 -0.91 -2.68
C 1.51 -0.88 0.19
H 1.54 1.85 -1.79
S 3.04 -0.42 -0.65
H -2.50 0.29 -1.23
O -0.54 -2.52 2.22
H -0.43 -3.24 2.85
H 3.05 0.38 -2.88
H 1.78 -1.10 1.22
N -0.35 -1.39 3.03
C -0.48 -0.31 2.37
H -2.80 0.65 1.20
C -2.08 1.19 -0.76
C -0.80 -0.14 0.92
O -0.87 1.55 -1.41
C 0.47 0.23 0.13
C -1.86 0.94 0.72
H 0.89 1.15 0.55
H -0.31 -0.40 -1.78
N 1.19 0.97 -2.16
H -0.33 0.58 2.97
H -1.18 -1.09 0.53
H -2.77 2.02 -0.92
C 2.25 0.00 -2.24
H -1.52 1.87 1.19
C 0.09 0.53 -1.33

FC(F)(F)c1ccc([C@H]2C[C@@H]3CCC[C@H]2C3)cc1, C15H17F3:

Rotational constants (GHz): 1.355, 0.169, 0.164

35
C15H17F3
C -0.08 -0.98 2.08
F -0.06 5.04 -3.24
H -2.23 -2.53 1.56
C 1.07 -1.87 1.61
H 1.22 1.48 0.97
C -0.58 -3.43 0.48
C 0.10 0.76 -0.72
C -0.96 -0.95 0.84
H -0.60 -1.39 2.95
F 1.07 5.57 -1.49
H -1.04 2.77 -3.22
H -1.01 0.41 -2.52
H 1.38 -3.97 1.18
H -2.31 -2.31 -0.19
H -0.17 -3.36 -0.53
H 0.28 0.01 2.34
H -0.26 -1.26 -1.19
C -0.54 1.15 -1.90
F -1.08 5.50 -1.40
C 1.39 -1.26 0.23
H 1.18 3.83 0.27
H 1.93 -1.84 2.27
C -0.56 2.48 -2.30
C 0.06 3.45 -1.52
H -1.06 -4.41 0.55
C 0.56 -3.31 1.48
H 0.23 -3.65 2.47
H 2.13 -0.46 0.34
H -1.72 -0.17 0.88
C 0.05 -0.69 -0.31
C 0.00 4.89 -1.91
C -1.62 -2.32 0.67
H 1.82 -1.99 -0.45
C 0.71 1.74 0.05
C 0.69 3.08 -0.33

CO[C@]1([N+](=O)[O-])CC[C@H]2CC[C@H](C)CC[C@H]2C1, C13H23NO3:

Rotational constants (GHz): 1.025, 0.256, 0.246

40
C13H23NO3
H 1.48 -1.87 -0.94
H -1.41 -0.52 2.40
C 1.13 1.90 0.04
C -2.56 1.09 0.42
C 0.44 -0.50 0.38
C 3.83 -1.21 -0.05
H 3.14 -1.72 0.61
H -2.24 -2.00 1.99
H -0.22 -2.44 0.97
H 4.03 -1.82 -0.93
H -3.21 -0.90 -0.01
N 2.75 -0.20 -2.71
C -1.80 -1.10 1.56
C 1.12 -0.84 -0.95
C -0.02 0.97 0.42
H 2.60 2.21 -1.52
C 2.26 0.12 -1.27
H 0.78 2.93 0.03
H 0.40 -0.77 -1.76
H 1.18 -0.61 1.18
H -1.34 0.55 -1.28
C -0.68 -1.52 0.61
H -2.46 1.72 1.31
O 1.89 -0.25 -3.58
C -2.94 -0.33 0.88
H 1.91 1.83 0.81
C -1.29 1.22 -0.41
C -4.15 -0.26 1.80
O 3.94 -0.36 -2.89
H -1.26 2.23 -0.82
H -3.90 0.25 2.73
H -0.28 1.19 1.45
H 1.03 1.65 -2.11
H -1.14 -1.77 -0.35
H -4.97 0.29 1.33
H 4.76 -1.03 0.47
O 3.33 0.08 -0.41
H -4.51 -1.25 2.05
C 1.76 1.56 -1.30
H -3.41 1.49 -0.14